Tautomers (computed, gas phase, 298.15 K, ±0.013 to 0.03 eV)

tautomer A: tautomer B, ΔH (A to B) (eV), ΔG (A to B) (eV), B at equilibrium (%)
OC=C(O)C(O)c1ccc(C(F)(F)F)cc1: O=C(CO)C(O)c1ccc(C(F)(F)F)cc1, -0.373, -0.375, >99
O=C(c1ccc(C(F)(F)F)cc1)C(O)CO: O=C(CO)C(O)c1ccc(C(F)(F)F)cc1, 0.071, 0.051, 12
OCC(O)=C(O)c1ccc(C(F)(F)F)cc1: O=C(CO)C(O)c1ccc(C(F)(F)F)cc1, -0.285, -0.302, >99
O=CC(O)C(O)c1ccc(C(F)(F)F)cc1: O=C(CO)C(O)c1ccc(C(F)(F)F)cc1, -0.077, -0.101, 98
OC=C(O)C(O)c1cccs1: O=C(CO)C(O)c1cccs1, -0.365, -0.383, >99
OCC(O)=C(O)c1cccs1: O=C(CO)C(O)c1cccs1, -0.267, -0.292, >99
O=CC(O)C(O)c1cccs1: O=C(CO)C(O)c1cccs1, -0.064, -0.091, 97
O=C(c1cccs1)C(O)CO: O=C(CO)C(O)c1cccs1, 0.214, 0.191, <1
OCC(O)=CCl: O=C(CO)CCl, -0.361, -0.371, >99
OC=C(O)CCl: O=C(CO)CCl, -0.256, -0.272, >99
O=CC(O)CCl: O=C(CO)CCl, -0.070, -0.087, 97
O=CC(O)COc1ccccc1: O=C(CO)COc1ccccc1, -0.098, -0.096, 98
OC=C(O)COc1ccccc1: O=C(CO)COc1ccccc1, -0.315, -0.313, >99
OCC(O)=COc1ccccc1: O=C(CO)COc1ccccc1, -0.392, -0.381, >99
O=CC(O)C[N+](=O)[O-]: O=C(CO)C[N+](=O)[O-], 0.014, -0.023, 71
O=CC(O)C=[N+]([O-])O: O=C(CO)C[N+](=O)[O-], -0.496, -0.513, >99
O=[N+]([O-])CC(O)=CO: O=C(CO)C[N+](=O)[O-], -0.255, -0.238, >99
O=C(C=[N+]([O-])O)CO: O=C(CO)C[N+](=O)[O-], -0.199, -0.246, >99
O=CC(O)Cc1ccc([N+](=O)[O-])cc1: O=C(CO)Cc1ccc([N+](=O)[O-])cc1, -0.124, -0.142, >99
O=[N+]([O-])c1ccc(CC(O)=CO)cc1: O=C(CO)Cc1ccc([N+](=O)[O-])cc1, -0.377, -0.376, >99
O=[N+]([O-])c1ccc(C=C(O)CO)cc1: O=C(CO)Cc1ccc([N+](=O)[O-])cc1, -0.296, -0.310, >99